# Computed tautomers (isolated molecules, 298.15 K, ±1.2 to 4 kJ/mol)

tautomer A: tautomer B | ΔH (A to B) (kJ/mol) | ΔG (A to B) (kJ/mol) | B at equilibrium (%)
C=CCN=CCC(=C)O: C=CCN=CCC(C)=O | -38 | -43 | >99
C=CCNC=CC(=C)O: C=CCN=CCC(C)=O | -44 | -48 | >99
C=CCNC=CC(C)=O: C=CCN=CCC(C)=O | 35 | 32 | <1
C=CCN=CC=C(C)O: C=CCN=CCC(C)=O | 17 | 11 | 1
CC(C)C(N)C(O)=NCCc1ccccc1: CC(C)C(N)C(=O)NCCc1ccccc1 | -64 | -65 | >99
CC(C)C(N)=C(O)NCCc1ccccc1: CC(C)C(N)C(=O)NCCc1ccccc1 | -108 | -105 | >99
CC(C)C(=N)C(O)NCCc1ccccc1: CC(C)C(N)C(=O)NCCc1ccccc1 | -95 | -93 | >99
CC(C)=C(N)C(O)NCCc1ccccc1: CC(C)C(N)C(=O)NCCc1ccccc1 | -111 | -108 | >99
CC(C)C1CCC(CN=O)CCC1=C(O)C=C1N=CNS1: CC(C)C1CCC(C=NO)CCC1C(=O)Cc1ncns1 | -181 | -179 | >99
CC(C)C1CCC(CN=O)CCC1C(=O)Cc1ncns1: CC(C)C1CCC(C=NO)CCC1C(=O)Cc1ncns1 | -75 | -74 | >99
CC(C)C1CCC(C=NO)CCC1=C(O)C=C1NC=NS1: CC(C)C1CCC(C=NO)CCC1C(=O)Cc1ncns1 | -103 | -100 | >99
CC(C)C1CCC(C=NO)CCC1=C(O)C=C1N=CNS1: CC(C)C1CCC(C=NO)CCC1C(=O)Cc1ncns1 | -126 | -123 | >99
NNC1OCNC1=CO: NNC1OCNC1C=O | -28 | -29 | >99
CC=C(O)OC: CCC(=O)OC | -108 | -108 | >99
NCCOC1=CC=CC(=O)C1: NCCOc1cccc(O)c1 | -61 | -58 | >99